Enthalpies of homolysis (computed, isolated molecules, 298.15 K, ±0.5 kcal/mol)

**C=CC1CC(O)CCC(F)C1**

bond: radicals formed; enthalpy of homolysis (kcal/mol)
C-C: [CH]=C + OC1C[CH]CC(F)CC1; 96.6
C-O: C=CC1C[CH]CCC(F)C1 + [OH]; 93.7
C-F: C=CC1C[CH]CCC(O)C1 + [F]; 112.7
C-H: [CH]=CC1CC(O)CCC(F)C1 + [H]; 110.9
C-H: C=[C]C1CC(O)CCC(F)C1 + [H]; 107.9
C-H: C=C[C]1CC(O)CCC(F)C1 + [H]; 81.4
C-H: C=CC1[CH]C(O)CCC(F)C1 + [H]; 97.4
C-H: C=CC1C[C](O)CCC(F)C1 + [H]; 92.5
O-H: C=CC1CC([O])CCC(F)C1 + [H]; 106.2
C-H: C=CC1CC(O)[CH]CC(F)C1 + [H]; 98.2
C-H: C=CC1CC(F)[CH]CC(O)C1 + [H]; 98.2
C-H: C=CC1C[C](F)CCC(O)C1 + [H]; 96.3
C-H: C=CC1[CH]C(F)CCC(O)C1 + [H]; 97.2

**C=CC1CC(OC)CN1**

C-C: [CH]=C + COC1C[CH]NC1; 94.2
C-O: C=CC1C[CH]CN1 + C[O]; 84.3
C-O: C=CC1CC([O])CN1 + [CH3]; 82.1
C-H: [CH]=CC1CC(OC)CN1 + [H]; 111.3
C-H: C=[C]C1CC(OC)CN1 + [H]; 108.6
C-H: C=C[C]1CC(OC)CN1 + [H]; 75.8
C-H: C=CC1[CH]C(OC)CN1 + [H]; 98.6
C-H: C=CC1C[C](OC)CN1 + [H]; 95.2
C-H: [CH2]OC1CNC(C=C)C1 + [H]; 95.2
C-H: C=CC1CC(OC)[CH]N1 + [H]; 88.8
N-H: C=CC1CC(OC)C[N]1 + [H]; 93.1

**C=CC1CC(OCc2cnccc2C(C)=O)C(N)N1**

C-C: [CH]=C + CC(=O)c1ccncc1COC1C[CH]NC1N; 95.3
C-O: C=CC1C[CH]C(N)N1 + CC(=O)c1ccncc1C[O]; 86.1
C-O: C=CC1CC([O])C(N)N1 + [CH2]c1cnccc1C(C)=O; 73.1
C-C: [CH2]OC1CC(C=C)NC1N + CC(=O)c1[c]cncc1; 97.6
C-C: C=CC1CC(OCc2[c]ccnc2)C(N)N1 + C[C]=O; 95.6
C-C: C=CC1CC(OCc2cnccc2[C]=O)C(N)N1 + [CH3]; 84.6
C-N: C=CC1CC(OCc2cnccc2C(C)=O)[CH]N1 + [NH2]; 80.2
C-H: [CH]=CC1CC(OCc2cnccc2C(C)=O)C(N)N1 + [H]; 111.7
C-H: C=[C]C1CC(OCc2cnccc2C(C)=O)C(N)N1 + [H]; 109.3
C-H: C=C[C]1CC(OCc2cnccc2C(C)=O)C(N)N1 + [H]; 75.4
C-H: C=CC1[CH]C(OCc2cnccc2C(C)=O)C(N)N1 + [H]; 99.4
C-H: C=CC1C[C](OCc2cnccc2C(C)=O)C(N)N1 + [H]; 94.9
C-H: C=CC1CC(O[CH]c2cnccc2C(C)=O)C(N)N1 + [H]; 83.4
C-H: C=CC1CC(OCc2[c]nccc2C(C)=O)C(N)N1 + [H]; 107.1
C-H: C=CC1CC(OCc2cn[c]cc2C(C)=O)C(N)N1 + [H]; 107.6
C-H: C=CC1CC(OCc2cnc[c]c2C(C)=O)C(N)N1 + [H]; 112.1
C-H: [CH2]C(=O)c1ccncc1COC1CC(C=C)NC1N + [H]; 96.3
C-H: C=CC1CC(OCc2cnccc2C(C)=O)[C](N)N1 + [H]; 89.5
N-H: C=CC1CC(OCc2cnccc2C(C)=O)C([NH])N1 + [H]; 101.4
N-H: C=CC1CC(OCc2cnccc2C(C)=O)C(N)[N]1 + [H]; 95.2

**C=CC1CC1NN**

C-C: [CH]=C + NNC1[CH]C1; 111.1
C-N: C=CC1[CH]C1 + [NH]N; 76.8
N-N: C=CC1CC1[NH] + [NH2]; 61.5
C-H: [CH]=CC1CC1NN + [H]; 111.3
C-H: C=[C]C1CC1NN + [H]; 107.2
C-H: C=C[C]1CC1NN + [H]; 96.7
C-H: C=CC1[CH]C1NN + [H]; 110.6
C-H: C=CC1C[C]1NN + [H]; 98.4
N-H: C=CC1CC1[N]N + [H]; 80.5
N-H: C=CC1CC1N[NH] + [H]; 82.4